Computed conformers (gas phase, atoms numbered as in the SMILES, hydrogens last, ±0.1 kcal/mol)

**N[C@@H]1CCC[C@@]2(NC(=O)c3ccnc4cnccc34)CC[C@@H]2C1**

conformer,shape,relative energy (kcal/mol)
1,H24-N1-C2-C3 -163°; C5-C6-N7-C8 71°; C6-N7-C8-O9 9°; N7-C8-C10-C11 -38°; hydrogen bond N7-H···N1 1.98 Å,0.00
2,H24-N1-C2-C3 -60°; C5-C6-N7-C8 67°; C6-N7-C8-O9 3°; N7-C8-C10-C11 -44°,4.88
3,H24-N1-C2-C3 -179°; C5-C6-N7-C8 68°; C6-N7-C8-O9 3°; N7-C8-C10-C11 138°,5.28
4,H24-N1-C2-C3 62°; C5-C6-N7-C8 69°; C6-N7-C8-O9 0°; N7-C8-C10-C11 45°,5.75

**N[C@@H]1CCC[C@@]2(NC(=O)c3ccnc4cnccc34)CC[C@H]2C1**

conformer,shape,relative energy (kcal/mol)
1,H24-N1-C2-C3 -58°; C5-C6-N7-C8 70°; C6-N7-C8-O9 8°; N7-C8-C10-C11 141°; hydrogen bond N7-H···N1 2.15 Å,0.00
2,H24-N1-C2-C3 64°; C5-C6-N7-C8 -73°; C6-N7-C8-O9 -3°; N7-C8-C10-C11 43°,5.43
3,H24-N1-C2-C3 -60°; C5-C6-N7-C8 -71°; C6-N7-C8-O9 -4°; N7-C8-C10-C11 46°,5.68
4,H24-N1-C2-C3 -59°; C5-C6-N7-C8 176°; C6-N7-C8-O9 0°; N7-C8-C10-C11 -46°,5.76
5,H24-N1-C2-C3 -179°; C5-C6-N7-C8 73°; C6-N7-C8-O9 1°; N7-C8-C10-C11 45°,6.57

**N[C@@H]1CCC[C@]2(NC(=O)c3ccnc4cnccc34)CC[C@H]2C1**

conformer,shape,relative energy (kcal/mol)
1,H24-N1-C2-C3 -56°; C5-C6-N7-C8 -68°; C6-N7-C8-O9 0°; N7-C8-C10-C11 43°,0.00
2,H24-N1-C2-C3 -54°; C5-C6-N7-C8 -68°; C6-N7-C8-O9 -1°; N7-C8-C10-C11 -41°,0.03
3,H24-N1-C2-C3 63°; C5-C6-N7-C8 -68°; C6-N7-C8-O9 -2°; N7-C8-C10-C11 44°,0.91
4,H24-N1-C2-C3 -171°; C5-C6-N7-C8 -68°; C6-N7-C8-O9 -3°; N7-C8-C10-C11 43°,1.36

**N[C@@H]1CCC[C@@]2(SCc3ncc(Cl)nc3B(O)O)CCCCC[C@@H]12**

conformer,shape,relative energy (kcal/mol)
1,H25-N1-C2-C3 -46°; C5-C6-S7-C8 -82°; C6-S7-C8-C9 56°; S7-C8-C9-N10 57°; N14-C15-B16-O17 104°; N1 on C2 equatorial; S7 on C6 equatorial; C19 on C6 axial; C23 on C24 equatorial; hydrogen bond O18-H···N1 1.86 Å,0.00
2,H25-N1-C2-C3 -165°; C5-C6-S7-C8 80°; C6-S7-C8-C9 -71°; S7-C8-C9-N10 111°; N14-C15-B16-O17 168°; hydrogen bond O18-H···N14 2.22 Å,0.81
3,H25-N1-C2-C3 -57°; C5-C6-S7-C8 72°; C6-S7-C8-C9 -172°; S7-C8-C9-N10 -95°; N14-C15-B16-O17 7°; hydrogen bond O17-H···N14 2.19 Å,2.02
4,H25-N1-C2-C3 -56°; C5-C6-S7-C8 73°; C6-S7-C8-C9 -164°; S7-C8-C9-N10 91°; N14-C15-B16-O17 -5°; hydrogen bond O17-H···N14 2.18 Å,2.44
5,H25-N1-C2-C3 -165°; C5-C6-S7-C8 -54°; C6-S7-C8-C9 -75°; S7-C8-C9-N10 120°; N14-C15-B16-O17 159°; hydrogen bond O18-H···N14 2.27 Å,3.14